Vibrations, calculated (gas phase, harmonic)

**CCOc1cccc2c(CCC3CCCCC3)cccc12, C20H26O**

Vibrational wavenumbers, cm⁻¹: 13, 28, 41, 66, 95, 104, 112, 133, 139, 182, 190, 234, 242, 258, 294, 301, 315, 324, 342, 368, 410, 447, 467, 472, 501, 506, 526, 536, 570, 598, 639, 686, 722, 743, 769, 788, 793, 796, 803, 831, 840, 860, 862, 877, 882, 895, 900, 924, 929, 968, 978, 985, 992, 1000, 1007, 1052, 1068, 1082, 1091, 1098, 1108, 1119, 1129, 1148, 1162, 1173, 1180, 1190, 1191, 1215, 1231, 1245, 1258, 1265, 1294, 1296, 1300, 1308, 1310, 1318, 1340, 1344, 1372, 1379, 1384, 1386, 1395, 1399, 1401, 1410, 1412, 1429, 1449, 1457, 1487, 1489, 1491, 1493, 1494, 1497, 1500, 1509, 1510, 1513, 1531, 1555, 1632, 1641, 1669, 2986, 3012, 3015, 3015, 3016, 3018, 3021, 3022, 3048, 3052, 3056, 3058, 3062, 3064, 3072, 3073, 3079, 3095, 3133, 3139, 3166, 3185, 3192, 3207, 3221, 3222
Zero-point energy: 1094 kJ/mol
Entropy at 298.15 K (vibrations below 60 cm^-1 counted as 60): 591.0 J/(mol K)
Rotational constants (GHz): 0.844, 0.119, 0.107

**CO[C@H]1C=COC1, C5H8O2**

Vibrational wavenumbers, cm⁻¹: 84, 128, 220, 264, 346, 421, 578, 734, 779, 835, 857, 934, 956, 973, 1035, 1093, 1107, 1153, 1185, 1186, 1226, 1254, 1308, 1336, 1373, 1416, 1478, 1498, 1501, 1518, 1656, 2996, 3014, 3059, 3075, 3141, 3152, 3237, 3264
Zero-point energy: 331 kJ/mol
Entropy at 298.15 K (vibrations below 60 cm^-1 counted as 60): 341.0 J/(mol K)
Rotational constants (GHz): 6.093, 2.037, 1.716

**CC(=O)C[C@H](C#N)CCN, C7H12N2O**

Vibrational wavenumbers, cm⁻¹: 51, 75, 96, 126, 146, 161, 174, 247, 287, 290, 353, 396, 458, 484, 527, 558, 593, 800, 814, 845, 882, 921, 946, 993, 1010, 1028, 1100, 1116, 1145, 1188, 1202, 1209, 1288, 1303, 1330, 1364, 1384, 1400, 1411, 1430, 1458, 1472, 1486, 1486, 1513, 1674, 1773, 2290, 2960, 3036, 3040, 3044, 3073, 3082, 3086, 3106, 3114, 3168, 3512, 3597
Zero-point energy: 491 kJ/mol
Entropy at 298.15 K (vibrations below 60 cm^-1 counted as 60): 439.9 J/(mol K)
Rotational constants (GHz): 1.488, 1.027, 0.710